## Bond strengths of COC(=O)CN=C=N (computed, isolated molecules, 298.15 K, ±1.9 kJ/mol)

bond: radicals formed | bond dissociation enthalpy (kJ/mol)
C-O: C[O] + N=C=NC[C]=O | 418.9
C-H: [CH2]OC(=O)CN=C=N + [H] | 417.9
N-H: COC(=O)CN=C=[N] + [H] | 384.3
C-O: [CH3] + N=C=NCC([O])=O | 374.4
C-C: CO[C]=O + [CH2]N=C=N | 357.6
C-H: COC(=O)[CH]N=C=N + [H] | 356.2
C-N: [CH2]C(=O)OC + [N]=C=N | 291.5